Geometry and vibrations, calculated (gas phase, Å, at the energy minimum)

CCCCc1ccc([N+](=O)[O-])cc1, C10H13NO2:

26
CCCCc1ccc([N+](=O)[O-])cc1
C -0.06 -1.74 -0.10
H 1.72 0.86 -1.36
H -0.57 -1.62 0.86
H 1.18 -4.17 0.50
C 0.99 1.36 -0.74
C -0.52 -0.64 -1.05
C 0.32 3.21 0.60
C -1.17 1.38 0.30
O -0.25 5.05 1.86
H -1.41 -3.24 -0.84
H 2.22 3.10 -0.37
C 1.28 2.60 -0.20
H -0.10 -5.22 -0.09
H -1.62 3.14 1.48
H 0.17 -3.25 -1.60
H 1.00 -1.63 0.11
H -1.59 -0.74 -1.24
C -0.23 0.73 -0.50
C -0.91 2.62 0.86
H -0.40 -4.15 1.27
C 0.11 -4.23 0.31
O 1.70 5.03 0.92
H -2.13 0.91 0.50
N 0.61 4.53 1.17
C -0.34 -3.14 -0.64
H -0.01 -0.76 -2.01

Frequencies (harmonic, cm-1): 21, 47, 55, 73, 117, 137, 223, 233, 248, 290, 359, 395, 418, 419, 524, 529, 642, 655, 708, 738, 766, 796, 818, 851, 866, 875, 922, 937, 984, 995, 1032, 1036, 1082, 1092, 1131, 1132, 1136, 1197, 1235, 1238, 1284, 1308, 1334, 1338, 1350, 1363, 1387, 1404, 1419, 1448, 1490, 1496, 1508, 1508, 1518, 1535, 1584, 1650, 1655, 3018, 3027, 3036, 3038, 3050, 3069, 3090, 3110, 3118, 3182, 3184, 3234, 3234
Zero-point energy: 568 kJ/mol
Entropy at 298.15 K (vibrations below 60 cm^-1 counted as 60): 470.8 J/(mol K)
Rotational constants (GHz): 2.519, 0.287, 0.277

CCCCl, C3H7Cl:

11
CCCCl
Cl -0.58 -1.51 1.68
H 1.59 -0.73 1.31
H 1.20 0.95 -0.39
C 0.72 -0.80 0.67
H 0.09 1.22 0.94
C -0.84 0.47 -0.86
H -1.74 0.11 -0.37
H -0.61 -0.20 -1.69
H 0.91 -1.52 -0.12
C 0.32 0.55 0.11
H -1.06 1.45 -1.28

Frequencies (harmonic, cm-1): 134, 218, 297, 425, 679, 800, 876, 912, 1061, 1092, 1118, 1245, 1289, 1340, 1387, 1422, 1486, 1491, 1508, 1515, 3036, 3043, 3079, 3091, 3118, 3133, 3149
Zero-point energy: 251 kJ/mol
Entropy at 298.15 K (vibrations below 60 cm^-1 counted as 60): 304.6 J/(mol K)
Rotational constants (GHz): 11.925, 3.358, 2.884

CCCN, C3H9N:

13
CCCN
H 1.88 0.30 1.76
H -0.70 -1.11 -2.10
H 1.04 0.87 -0.54
H -1.39 0.81 -0.02
C 0.82 0.23 1.51
H 0.40 -0.61 2.07
H 0.33 1.14 1.85
H -0.79 0.49 -2.30
H 1.13 -0.86 -0.33
C 0.61 0.03 0.01
N -1.16 -0.28 -1.76
C -0.87 -0.09 -0.35
H -1.30 -0.92 0.20

Frequencies (harmonic, cm-1): 134, 225, 264, 270, 448, 748, 844, 862, 921, 1037, 1050, 1109, 1150, 1249, 1330, 1331, 1394, 1406, 1417, 1492, 1504, 1509, 1518, 1665, 3021, 3034, 3037, 3054, 3083, 3108, 3118, 3497, 3582
Zero-point energy: 319 kJ/mol
Entropy at 298.15 K (vibrations below 60 cm^-1 counted as 60): 303.7 J/(mol K)
Rotational constants (GHz): 24.939, 3.727, 3.511

CCCOC, C4H10O:

15
CCCOC
C 1.05 0.89 -0.19
H 0.85 1.41 -1.13
H -2.84 0.12 0.30
H -0.87 1.39 0.66
O -0.97 -0.34 -0.45
H 1.50 -1.00 -1.13
H 2.91 0.02 -0.87
H -2.06 -1.31 1.02
C -0.26 0.50 0.44
H 2.17 -0.83 0.49
H -2.69 -1.38 -0.65
H -0.09 -0.03 1.39
H 1.54 1.61 0.47
C -2.20 -0.75 0.09
C 1.96 -0.30 -0.44

Frequencies (harmonic, cm-1): 95, 128, 203, 234, 300, 353, 508, 767, 899, 929, 958, 1081, 1127, 1164, 1179, 1198, 1238, 1281, 1319, 1383, 1417, 1428, 1482, 1486, 1500, 1503, 1513, 1517, 1529, 2966, 2992, 3003, 3040, 3044, 3045, 3085, 3112, 3134, 3139
Zero-point energy: 361 kJ/mol
Entropy at 298.15 K (vibrations below 60 cm^-1 counted as 60): 332.4 J/(mol K)
Rotational constants (GHz): 12.421, 2.647, 2.402

CCNC(C)=O, C4H9NO:

15
CCNC(C)=O
O -0.95 -0.33 1.56
C 1.46 1.55 0.20
H 0.64 1.94 0.79
H 1.38 1.94 -0.82
C 1.43 0.03 0.19
H 2.27 -0.37 -0.38
H 1.51 -0.35 1.21
H -2.82 -0.21 -0.49
H 0.15 -0.65 -1.36
H -2.67 -1.81 0.23
H -1.93 -1.47 -1.36
C -2.15 -1.06 -0.38
N 0.21 -0.51 -0.37
H 2.40 1.91 0.62
C -0.92 -0.60 0.37

Frequencies (harmonic, cm-1): 53, 64, 108, 217, 305, 384, 404, 462, 609, 649, 773, 895, 942, 1009, 1059, 1106, 1139, 1184, 1283, 1342, 1396, 1406, 1419, 1479, 1485, 1495, 1500, 1512, 1558, 1747, 3042, 3056, 3069, 3112, 3126, 3136, 3139, 3156, 3664
Zero-point energy: 344 kJ/mol
Entropy at 298.15 K (vibrations below 60 cm^-1 counted as 60): 360.0 J/(mol K)
Rotational constants (GHz): 7.242, 2.205, 1.966

ethanol (CCO), C2H6O:

9
CCO
C -0.12 -0.51 0.16
H -1.08 -0.95 -0.12
H -0.41 1.30 -0.96
H -0.96 1.38 0.72
O 0.91 -0.95 -0.73
H 0.97 -1.90 -0.67
H 0.11 -0.81 1.18
H 0.77 1.44 0.35
C -0.19 1.00 0.06

Frequencies (harmonic, cm-1): 236, 282, 417, 821, 910, 1053, 1118, 1188, 1278, 1309, 1407, 1462, 1492, 1510, 1537, 3010, 3046, 3050, 3131, 3136, 3862
Zero-point energy: 211 kJ/mol
Entropy at 298.15 K (vibrations below 60 cm^-1 counted as 60): 270.3 J/(mol K)
Rotational constants (GHz): 35.309, 9.467, 8.231